Computed heats of reaction (gas phase, 298.15 K, ±0.9 kcal/mol):

| reaction | heat of reaction (kcal/mol) |
| --- | --- |
| N#CCOC(=O)OCB(O)O + O = NC(=O)COC(=O)OCB(O)O | -22.7 |
| N#CCOC(=O)OCB(O)O + C = C#N + CCOC(=O)OCB(O)O | 1.8 |
| N#CCOC(=O)OCc1ccncc1 + ClCl = N#CCOC(=O)OCc1ccncc1Cl + Cl | -28.7 |
| N#CCOC(=O)OCc1ccncc1 + O = NC(=O)COC(=O)OCc1ccncc1 | -23.0 |
| N#Cc1ccc(COC(=O)OCC2CO2)cc1 + O[N+](=O)[O-] = N#Cc1ccc(COC(=O)OCC2CO2)c([N+](=O)[O-])c1 + O | -25.7 |
| N#Cc1ccc(COC(=O)OCC2CO2)cc1 + O = N#Cc1ccc(COC(=O)O)cc1 + OCC1CO1 | 1.9 |
| NC(=O)COC(=O)OCc1ccc(F)cc1 + O = NC(=O)CO + O=C(O)OCc1ccc(F)cc1 | 1.9 |
| NC(=O)COC(=O)OCc1ccc(F)cc1 + O = NC(=O)COC(=O)O + OCc1ccc(F)cc1 | 5.4 |